**Calculated vibrations (isolated molecules, harmonic)**

CO[C@H]1[C@](C)(OC(F)(F)F)CC[C@@]1(O)SC, C9H15F3O3S:

Frequencies (harmonic, cm-1): 50, 63, 68, 86, 118, 124, 145, 160, 169, 192, 213, 250, 261, 290, 293, 305, 329, 342, 360, 375, 431, 433, 465, 526, 546, 571, 599, 625, 638, 678, 711, 743, 770, 846, 852, 952, 971, 978, 989, 994, 1020, 1021, 1051, 1096, 1114, 1133, 1175, 1187, 1189, 1208, 1224, 1233, 1252, 1259, 1284, 1300, 1322, 1343, 1358, 1365, 1384, 1408, 1429, 1478, 1483, 1485, 1494, 1499, 1500, 1510, 1512, 1521, 3013, 3017, 3051, 3060, 3064, 3076, 3084, 3131, 3142, 3145, 3148, 3150, 3152, 3160, 3794
Zero-point energy: 643 kJ/mol
Entropy at 298.15 K (vibrations below 60 cm^-1 counted as 60): 548.0 J/(mol K)
Rotational constants (GHz): 0.875, 0.299, 0.272

CO[C@H]1[C@@](C)(OC(F)(F)F)CC[C@@]1(O)SC, C9H15F3O3S:

Frequencies (harmonic, cm-1): 47, 57, 86, 101, 116, 124, 149, 172, 182, 194, 206, 246, 270, 288, 297, 308, 326, 347, 360, 380, 414, 441, 453, 482, 524, 551, 571, 634, 657, 706, 736, 754, 841, 856, 884, 939, 958, 979, 983, 986, 1005, 1019, 1029, 1070, 1115, 1149, 1164, 1177, 1178, 1181, 1218, 1234, 1236, 1250, 1272, 1294, 1319, 1342, 1351, 1362, 1375, 1386, 1419, 1472, 1479, 1482, 1494, 1497, 1498, 1502, 1518, 1524, 3020, 3050, 3053, 3057, 3068, 3081, 3092, 3120, 3138, 3140, 3141, 3142, 3158, 3160, 3798
Zero-point energy: 643 kJ/mol
Entropy at 298.15 K (vibrations below 60 cm^-1 counted as 60): 543.8 J/(mol K)
Rotational constants (GHz): 0.897, 0.327, 0.289

CO[C@@H]1[C@@](C)(OC(F)(F)F)CC[C@@]1(O)SC, C9H15F3O3S:

Frequencies (harmonic, cm-1): 38, 43, 60, 80, 97, 108, 144, 152, 167, 184, 205, 248, 256, 271, 285, 297, 329, 345, 366, 407, 412, 456, 475, 520, 549, 562, 580, 630, 653, 707, 741, 761, 820, 854, 868, 909, 963, 978, 984, 1003, 1012, 1029, 1053, 1094, 1103, 1139, 1175, 1187, 1190, 1202, 1222, 1238, 1244, 1256, 1301, 1318, 1330, 1345, 1358, 1364, 1388, 1404, 1431, 1475, 1486, 1487, 1494, 1498, 1502, 1508, 1512, 1519, 3012, 3026, 3050, 3061, 3063, 3078, 3100, 3128, 3138, 3140, 3144, 3151, 3153, 3157, 3755
Zero-point energy: 643 kJ/mol
Entropy at 298.15 K (vibrations below 60 cm^-1 counted as 60): 554.2 J/(mol K)
Rotational constants (GHz): 0.923, 0.280, 0.259

CO[C@H]1[C@@H](C)[C@H](CCO)[C@H](OC(=O)c2cnncn2)N1[C@@H](O)C#N, C14H19N5O5:

Frequencies (harmonic, cm-1): 14, 23, 39, 48, 65, 68, 83, 94, 105, 122, 132, 141, 148, 157, 168, 200, 218, 239, 250, 262, 265, 281, 291, 322, 330, 353, 358, 388, 400, 416, 449, 482, 492, 532, 583, 616, 622, 646, 664, 689, 740, 746, 776, 795, 823, 838, 886, 908, 916, 939, 940, 973, 988, 989, 998, 1010, 1037, 1065, 1069, 1087, 1091, 1100, 1116, 1119, 1124, 1142, 1160, 1171, 1188, 1191, 1205, 1219, 1240, 1259, 1280, 1300, 1307, 1314, 1327, 1333, 1338, 1354, 1372, 1391, 1393, 1396, 1404, 1413, 1421, 1422, 1438, 1464, 1475, 1488, 1492, 1503, 1508, 1515, 1521, 1522, 1570, 1590, 1807, 2292, 3008, 3021, 3031, 3035, 3038, 3042, 3049, 3088, 3105, 3105, 3117, 3120, 3125, 3134, 3151, 3213, 3226, 3738, 3845
Zero-point energy: 902 kJ/mol
Entropy at 298.15 K (vibrations below 60 cm^-1 counted as 60): 681.2 J/(mol K)
Rotational constants (GHz): 0.323, 0.162, 0.129

CO[C@H]1[C@H](C)[C@@H](OC(F)(F)F)C[C@@]2(NO)O[C@@H]12, C9H14F3NO4:

Frequencies (harmonic, cm-1): 33, 46, 55, 61, 77, 118, 157, 161, 194, 207, 220, 243, 260, 277, 305, 310, 351, 355, 379, 433, 452, 478, 494, 531, 570, 622, 635, 666, 686, 720, 768, 829, 845, 881, 912, 942, 954, 986, 1003, 1058, 1074, 1079, 1090, 1119, 1143, 1157, 1167, 1176, 1182, 1186, 1219, 1228, 1249, 1272, 1300, 1322, 1327, 1342, 1367, 1371, 1382, 1390, 1411, 1414, 1439, 1480, 1482, 1489, 1503, 1506, 1514, 1518, 1521, 2942, 3002, 3039, 3042, 3063, 3066, 3068, 3116, 3124, 3144, 3152, 3174, 3510, 3835
Zero-point energy: 640 kJ/mol
Entropy at 298.15 K (vibrations below 60 cm^-1 counted as 60): 549.6 J/(mol K)
Rotational constants (GHz): 0.666, 0.307, 0.230

CO[C@H]1[C@@H](C)[C@H](OC(F)(F)F)C[C@]2(NO)O[C@H]12, C9H14F3NO4:

Frequencies (harmonic, cm-1): 31, 49, 58, 61, 76, 101, 153, 167, 180, 202, 215, 242, 248, 278, 312, 330, 350, 377, 388, 438, 458, 473, 496, 523, 585, 620, 638, 649, 679, 717, 772, 814, 828, 878, 902, 942, 966, 968, 1025, 1046, 1061, 1082, 1088, 1119, 1137, 1150, 1170, 1179, 1185, 1186, 1222, 1235, 1248, 1276, 1317, 1324, 1332, 1338, 1371, 1374, 1377, 1389, 1415, 1419, 1440, 1474, 1483, 1491, 1504, 1505, 1513, 1516, 1546, 2999, 3008, 3047, 3057, 3059, 3067, 3088, 3121, 3122, 3144, 3145, 3165, 3469, 3826
Zero-point energy: 640 kJ/mol
Entropy at 298.15 K (vibrations below 60 cm^-1 counted as 60): 550.6 J/(mol K)
Rotational constants (GHz): 0.668, 0.315, 0.252